# Calculated bond lengths and angles (isolated molecules, atoms numbered as in the SMILES, hydrogens last)

## C=C(/C=C\C(C)C)[Si](C)(C)C

bond,length (Å)
C1=C2,1.342
C2-C3,1.479
C3=C4,1.340
C4-C5,1.499
C5-C6,1.528
C5-C7,1.528
C2-Si8,1.876
Si8-C9,1.869
Si8-C10,1.868
Si8-C11,1.867
C1-H12,1.083
C1-H13,1.085
C3-H14,1.086
C4-H15,1.087
C5-H16,1.091
C6-H17,1.092
C6-H18,1.090
C6-H19,1.090
C7-H20,1.089
C7-H21,1.090
C7-H22,1.092
C9-H23,1.091
C9-H24,1.091
C9-H25,1.091
C10-H26,1.091
C10-H27,1.091
C10-H28,1.091
C11-H29,1.091
C11-H30,1.091
C11-H31,1.091

angle,value (degrees)
C1-C2-C3,121.1
C1-C2-Si8,121.6
C3-C2-Si8,117.3
C2-C3-C4,126.3
C3-C4-C5,127.1
C4-C5-C6,109.9
C4-C5-C7,110.6
C6-C5-C7,110.4
C2-Si8-C9,109.0
C2-Si8-C10,108.2
C2-Si8-C11,109.9
C9-Si8-C10,109.4
C9-Si8-C11,110.0
C10-Si8-C11,110.3

## CSCC(=O)NCc1ccc(C)cc1

bond,length (Å)
C1-S2,1.803
S2-C3,1.802
C3-C4,1.523
C4=O5,1.220
C4-N6,1.354
N6-C7,1.455
C7-C8,1.507
C8:C9,1.397
C9:C10,1.388
C10:C11,1.397
C11-C12,1.503
C11:C13,1.392
C13:C14,1.392
C14:C8,1.391
C1-H15,1.088
C1-H16,1.090
C1-H17,1.087
C3-H18,1.088
C3-H19,1.090
N6-H20,1.009
C7-H21,1.089
C7-H22,1.087
C9-H23,1.082
C10-H24,1.083
C12-H25,1.090
C12-H26,1.088
C12-H27,1.089
C13-H28,1.082
C14-H29,1.083

angle,value (degrees)
C1-S2-C3,98.7
S2-C3-C4,115.1
C3-C4-O5,120.7
C3-C4-N6,115.5
O5-C4-N6,123.8
C4-N6-C7,120.7
N6-C7-C8,111.5
C7-C8-C9,120.4
C7-C8-C14,120.9
C9-C8-C14,118.7
C8-C9-C10,120.4
C9-C10-C11,121.2
C10-C11-C12,120.6
C10-C11-C13,118.2

## COC(=O)[C@@H]1C[C@H]2CCN[C@@H]2CS1

bond,length (Å)
C1-O2,1.432
O2-C3,1.341
C3=O4,1.207
C3-C5,1.510
C5-C6,1.532
C6-C7,1.516
C7-C8,1.523
C8-C9,1.538
C9-N10,1.482
N10-C11,1.460
C11-C12,1.514
C12-S13,1.813
S13-C5,1.823
C11-C7,1.520
C1-H14,1.084
C1-H15,1.086
C1-H16,1.087
C5-H17,1.089
C6-H18,1.093
C6-H19,1.093
C7-H20,1.092
C8-H21,1.093
C8-H22,1.089
C9-H23,1.090
C9-H24,1.091
N10-H25,1.009
C11-H26,1.101
C12-H27,1.090
C12-H28,1.090

angle,value (degrees)
C1-O2-C3,114.4
O2-C3-O4,123.4
O2-C3-C5,110.8
O4-C3-C5,125.8
C3-C5-C6,113.8
C3-C5-S13,107.7
C6-C5-S13,113.7
C5-C6-C7,113.5
C6-C7-C8,117.0
C6-C7-C11,112.8
C8-C7-C11,101.1
C7-C8-C9,102.4
C8-C9-N10,105.5
C9-N10-C11,107.7

## NCc1ccc2c(C(N)=O)c[nH]c2c1

bond,length (Å)
N1-C2,1.461
C2-C3,1.509
C3:C4,1.408
C4:C5,1.383
C5:C6,1.403
C6:C7,1.442
C7-C8,1.472
C8-N9,1.371
C8=O10,1.219
C7:C11,1.371
C11:N12,1.364
N12:C13,1.378
C13:C14,1.393
C14:C3,1.385
C13:C6,1.411
N1-H15,1.010
N1-H16,1.012
C2-H17,1.092
C2-H18,1.095
C4-H19,1.083
C5-H20,1.081
N9-H21,1.005
N9-H22,1.004
C11-H23,1.076
N12-H24,1.002
C14-H25,1.081

angle,value (degrees)
N1-C2-C3,111.5
C2-C3-C4,119.4
C2-C3-C14,120.7
C4-C3-C14,119.8
C3-C4-C5,122.1
C4-C5-C6,119.0
C5-C6-C7,135.6
C5-C6-C13,117.9
C7-C6-C13,106.5
C6-C7-C8,131.5
C6-C7-C11,106.8
C8-C7-C11,121.7
C7-C8-N9,115.7
C7-C8-O10,122.5

## C=C[C@@H]1CC[C@@H]([C@H](CO)Nc2nc(N)n[nH]2)N1

bond,length (Å)
C1=C2,1.332
C2-C3,1.498
C3-C4,1.533
C4-C5,1.527
C5-C6,1.530
C6-C7,1.540
C7-C8,1.532
C8-O9,1.404
C7-N10,1.460
N10-C11,1.363
C11:N12,1.325
N12:C13,1.367
C13-N14,1.378
C13:N15,1.312
N15:N16,1.380
C6-N17,1.477
N17-C3,1.482
N16:C11,1.341
C1-H18,1.080
C1-H19,1.082
C2-H20,1.086
C3-H21,1.091
C4-H22,1.090
C4-H23,1.088
C5-H24,1.090
C5-H25,1.089
C6-H26,1.092
C7-H27,1.097
C8-H28,1.096
C8-H29,1.091
O9-H30,0.973
N10-H31,1.015
N14-H32,1.006
N14-H33,1.006
N16-H34,1.001
N17-H35,1.010

angle,value (degrees)
C1-C2-C3,123.8
C2-C3-C4,112.4
C2-C3-N17,111.4
C4-C3-N17,103.7
C3-C4-C5,103.4
C4-C5-C6,102.5
C5-C6-C7,110.8
C5-C6-N17,105.2
C7-C6-N17,111.7
C6-C7-C8,109.3
C6-C7-N10,106.9
C8-C7-N10,113.1
C7-C8-O9,114.3
C7-N10-C11,120.6